Calculated electron affinities of radicals (gas phase, 298.15 K, machine-learned potential, ±0.03 eV):

radical: anion | electron affinity (eV)
[CH2]S(=O)(=O)COC(=O)c1c[nH]nc1S(=O)(=O)Nc1ccccc1: [CH2-]S(=O)(=O)COC(=O)c1c[nH]nc1S(=O)(=O)Nc1ccccc1 | 2.992
CS(=O)(=O)[CH]OC(=O)c1c[nH]nc1S(=O)(=O)Nc1ccccc1: CS(=O)(=O)[CH-]OC(=O)c1c[nH]nc1S(=O)(=O)Nc1ccccc1 | 2.653
CS(=O)(=O)COC(=O)C1=C[N]N=C1S(=O)(=O)Nc1ccccc1: CS(=O)(=O)COC(=O)c1c[n-]nc1S(=O)(=O)Nc1ccccc1 | 4.834
CS(=O)(=O)COC(=O)c1c[nH]nc1S(=O)(=O)[N]c1ccccc1: CS(=O)(=O)COC(=O)c1c[nH]nc1S(=O)(=O)[N-]c1ccccc1 | 3.528
[CH2]S(=O)(=O)COc1cocn1: [CH2-]S(=O)(=O)COc1cocn1 | 2.480
CS(=O)(=O)[CH]Oc1cocn1: CS(=O)(=O)[CH-]Oc1cocn1 | 2.291
CS(=O)(=O)[CH]S(=O)(=O)C1Nc2ncc(OCBr)cc2O1: CS(=O)(=O)[CH-]S(=O)(=O)C1Nc2ncc(OCBr)cc2O1 | 3.984
CS(=O)(=O)CS(=O)(=O)[C]1Nc2ncc(OCBr)cc2O1: CS(=O)(=O)CS(=O)(=O)[C-]1Nc2ncc(OCBr)cc2O1 | 2.263
[CH2]S(=O)(=O)c1c(C(Br)c2ccns2)nnn1C(=O)Oc1ccco1: [CH2-]S(=O)(=O)c1c(C(Br)c2ccns2)nnn1C(=O)Oc1ccco1 | 3.417
[CH2]S(=O)(=O)c1c(CO)ccc(C(=O)O)c1C(=O)CC#CO: [CH2-]S(=O)(=O)c1c(CO)ccc(C(=O)O)c1C(=O)CC#CO | 3.304
CS(=O)(=O)c1c(C[O])ccc(C(=O)O)c1C(=O)CC#CO: CS(=O)(=O)c1c(C[O-])ccc(C(=O)O)c1C(=O)CC#CO | 2.916
CS(=O)(=O)c1c(CO)ccc(C([O])=O)c1C(=O)CC#CO: CS(=O)(=O)c1c(CO)ccc(C(=O)[O-])c1C(=O)CC#CO | 4.336
CS(=O)(=O)c1c(CO)ccc(C(=O)O)c1C(=O)[CH]C#CO: CS(=O)(=O)c1c(CO)ccc(C(=O)O)c1C(=O)[CH-]C#CO | 3.098
CS(=O)(=O)c1c(CO)ccc(C(=O)O)c1C(=O)CC#C[O]: CS(=O)(=O)c1c(CO)ccc(C(=O)O)c1C(=O)CC#C[O-] | 2.911
[CH2]S(=O)(=O)c1c(Cl)nsc1Cl: [CH2-]S(=O)(=O)c1c(Cl)nsc1Cl | 2.906